Reaction energies, computed (gas phase, 298.15 K, ±0.02 eV)

reaction: type | ΔH (eV) | Gibbs energy of reaction (eV) | log10 K
- O=C1CC(O)CN1Cl → O=C1C=CCN1Cl + water, O: loss of water | 0.363 | -0.126 | 2.1
- CC(=O)C=CCl + hydrogen bromide, Br → CC(=O)C(Br)CCl: addition of hydrogen bromide to the C=C bond | -0.649 | -0.192 | 3.2
- CC(=O)NC=CCCl + 1,3-butadiene, C=CC=C → CC(=O)NC1CC=CCC1CCl: Diels-Alder reaction with 1,3-butadiene | -1.680 | -1.014 | 17.1
- OC(S)CF + methane, C → CCF + OCS: exchange of groups with methane | 0.178 | 0.087 | -1.5